Electron affinities of radicals, computed (gas phase, 298.15 K, from a machine-learned potential, ±2 kJ/mol):

radical              anion                 electron affinity (kJ/mol)
O=C[C]1CC(S)C(=O)O1  O=C[C-]1CC(S)C(=O)O1  206.0
O=CC1C[C](S)C(=O)O1  O=CC1C[C-](S)C(=O)O1  207.4
O=CC1CC([S])C(=O)O1  O=CC1CC([S-])C(=O)O1  299.0
[C]#CC1CCCC1OC       [C-]#CC1CCCC1OC       292.0
[C]#CCC(=O)C=CC=C    [C-]#CCC(=O)C=CC=C    318.5
C#C[CH]C(=O)C=CC=C   C#C[CH-]C(=O)C=CC=C   224.7